# Enthalpies of isomers (calculated, gas phase, 298.15 K)

## C5H9BO4S (±0.9 kJ/mol)

isomer: relative enthalpy (kJ/mol)
- CSCC(=O)/C=C(\O)B(O)O: 0
- CSCC(=O)/C=C(/O)B(O)O: 7

## C14H15NS2 (±3 kJ/mol)

- c1ccc(CCSSCc2ccncc2)cc1: 31
- Nc1ccc(CSSCc2ccccc2)cc1: 0
- c1ccc2c(CCC3SCCS3)cncc2c1: 20

## C9H21FN2OSi (±1 kJ/mol)

- C[Si](C)(C)[C@]1(N)CNC[C@H]([C@H](O)F)C1: 11
- C[Si](C)(C)[C@]1(N)CNC[C@@H]([C@@H](O)F)C1: 0
- C[Si](C)(C)[C@]1(N)CNC[C@H]([C@@H](O)F)C1: 11
- C[Si](C)(C)[C@]1(N)CNC[C@@H]([C@H](O)F)C1: 10

## C4H9BO3 (±0.8 kJ/mol)

- OCC/C=C/B(O)O: 0
- OCC/C=C\B(O)O: 9

## C13H11NO (±1 kJ/mol)

- C=C(/C=C\C(C)=O)c1ccc(C#N)cc1: 20
- C=C(/C=C/C(C)=O)c1ccc(C#N)cc1: 0

## C8H17NOS (±0.9 kJ/mol)

- CN(C)[C@H]1CC[C@@H]([S@](C)=O)C1: 2
- CN(C)[C@H]1CC[C@H]([S@@](C)=O)C1: 1
- CN(C)[C@H]1CC[C@H]([S@](C)=O)C1: 0
- CN(C)[C@H]1CC[C@@H]([S@@](C)=O)C1: 1